Conformers (calculated, gas phase, atoms numbered as in the SMILES, hydrogens last, machine-learned potential, ±0.1 kcal/mol)

C[S@](=O)[C@H]1N[C@@H]1CCl

conformer,shape,energy above the lowest (kcal/mol)
1,C1-S2-C4-N5 85°; N5-C6-C7-Cl8 -152°; hydrogen bond N5-H···O3 2.21 Å,0.00
2,C1-S2-C4-N5 84°; N5-C6-C7-Cl8 86°; hydrogen bond N5-H···O3 2.25 Å,0.71
3,C1-S2-C4-N5 83°; N5-C6-C7-Cl8 -48°; hydrogen bond N5-H···O3 2.25 Å,1.27

C[S@](=O)[C@@H]1N[C@@H]1CCl

conformer,shape,energy above the lowest (kcal/mol)
1,C1-S2-C4-N5 145°; N5-C6-C7-Cl8 -168°,0.00
2,C1-S2-C4-N5 -77°; N5-C6-C7-Cl8 85°,0.62
3,C1-S2-C4-N5 -69°; N5-C6-C7-Cl8 -156°,1.20
4,C1-S2-C4-N5 158°; N5-C6-C7-Cl8 -160°,1.55

C[S@](=O)[C@H]1N[C@H]1Cc1ccccc1

conformer,shape,energy above the lowest (kcal/mol)
1,C1-S2-C4-N5 86°; N5-C6-C7-C8 152°; C6-C7-C8-C9 74°; hydrogen bond N5-H···O3 2.29 Å,0.00
2,C1-S2-C4-N5 89°; N5-C6-C7-C8 162°; C6-C7-C8-C9 -95°; hydrogen bond N5-H···O3 2.24 Å,0.11
3,C1-S2-C4-N5 93°; N5-C6-C7-C8 -69°; C6-C7-C8-C9 95°; hydrogen bond N5-H···O3 2.19 Å,0.78
4,C1-S2-C4-N5 93°; N5-C6-C7-C8 -77°; C6-C7-C8-C9 -83°; hydrogen bond N5-H···O3 2.20 Å,0.80

C[S@](=O)[C@H]1N[C@@H]1Cc1ccccc1

conformer,shape,energy above the lowest (kcal/mol)
1,C1-S2-C4-N5 83°; N5-C6-C7-C8 -50°; C6-C7-C8-C9 79°; hydrogen bond N5-H···O3 2.26 Å,0.00
2,C1-S2-C4-N5 84°; N5-C6-C7-C8 83°; C6-C7-C8-C9 -72°; hydrogen bond N5-H···O3 2.24 Å,0.19
3,C1-S2-C4-N5 83°; N5-C6-C7-C8 -155°; C6-C7-C8-C9 -85°; hydrogen bond N5-H···O3 2.24 Å,0.36
4,C1-S2-C4-N5 84°; N5-C6-C7-C8 -153°; C6-C7-C8-C9 -77°; hydrogen bond N5-H···O3 2.23 Å,0.38

C[S@](=O)[C@@H]1N[C@@H]1Cc1ccccc1

conformer,shape,energy above the lowest (kcal/mol)
1,C1-S2-C4-N5 -79°; N5-C6-C7-C8 -167°; C6-C7-C8-C9 71°,0.00
2,C1-S2-C4-N5 -79°; N5-C6-C7-C8 83°; C6-C7-C8-C9 -74°,0.57
3,C1-S2-C4-N5 157°; N5-C6-C7-C8 -158°; C6-C7-C8-C9 -58°,1.31
4,C1-S2-C4-N5 -84°; N5-C6-C7-C8 -173°; C6-C7-C8-C9 -107°,1.32

C[S@](=O)[C@H]1N[C@H]1Cl

conformer,shape,energy above the lowest (kcal/mol)
1,C1-S2-C4-N5 105°; hydrogen bond N5-H···O3 2.10 Å,0.00
2,C1-S2-C4-N5 -151°,1.95
3,C1-S2-C4-N5 -154°,2.05
4,C1-S2-C4-N5 -17°,5.41
5,C1-S2-C4-N5 -8°,7.76